**Electron affinities of radicals (computed, gas phase, 298.15 K, ±0.5 kcal/mol)**

radical	anion	electron affinity (kcal/mol)
COC(CN(C)C)=N[O]	COC(CN(C)C)=N[O-]	39.9
COC(Cc1ccccc1)=N[O]	COC(Cc1ccccc1)=N[O-]	42.1